# Computed heats of reaction (gas phase, 298.15 K, ±0.5 to 1 kcal/mol)

| reaction | type | reaction enthalpy (kcal/mol) |
| --- | --- | --- |
| COC(=O)COC(=N)CC1CCC1 + ClCl (chlorine) → N=C(CC1CCC1)OCC(=O)OCCl + Cl (hydrogen chloride) | chlorination of a saturated carbon | -27.7 |
| COC(=O)COC(=N)CC1CCC1 + C (methane) → CC1CCC1 (methylcyclobutane) + COC(=O)COC(C)=N | exchange of groups with methane | 3.0 |
| COC(=O)COC(=N)CC1CCC1 + [H][H] (hydrogen) → CCCCCC(=N)OCC(=O)OC | opening of the four-membered ring with hydrogen | -32.9 |
| COC(=O)COC(=N)CC1CCC1 + C (methane) → CCC1CCC1 (ethylcyclobutane) + COC(=O)COC=N | exchange of groups with methane | 9.3 |
| COC(=O)COC(=N)CC1CCC1 + [H][H] (hydrogen) → CCC(C)CC(=N)OCC(=O)OC | opening of the four-membered ring with hydrogen | -34.7 |
| COC(=O)COC(=N)CC1CCC1 + O (water) → CO (methanol) + N=C(CC1CCC1)OCC(=O)O | hydrolysis of the C(=O)-O bond | 5.3 |
| COC(=O)COC(=N)CC1CCC1 + [H][H] (hydrogen) → COC(=O)COC(N)CC1CCC1 | hydrogenation of the C=N bond | -11.7 |
| COC(=O)COC(=N)CC1CCC1 + ClCl (chlorine) → COC(=O)COC(=N)C(Cl)C1CCC1 + Cl (hydrogen chloride) | chlorination of a saturated carbon | -28.9 |
| COC(=O)COC(=N)CCC#N + ClCl (chlorine) → COC(=O)COC(=N)CC(Cl)C#N + Cl (hydrogen chloride) | chlorination of a saturated carbon | -23.4 |
| COC(=O)COC(=N)CCC#N + [H][H] (hydrogen) → COC(=O)COC(N)CCC#N | hydrogenation of the C=N bond | -14.8 |
| COC(=O)COC(=N)CCC#N + C (methane) → CCOC(=N)CCC#N + COC=O (methyl formate) | exchange of groups with methane | 7.0 |
| COC(=O)COC(=N)CCC#N + C (methane) → C#N (hydrogen cyanide) + CCCC(=N)OCC(=O)OC | exchange of groups with methane | 10.4 |
| COC(=O)COC(=N)CCC#N + ClCl (chlorine) → N#CCCC(=N)OCC(=O)OCCl + Cl (hydrogen chloride) | chlorination of a saturated carbon | -25.2 |
| COC(=O)COC(=N)CCC#N + O (water) → CO (methanol) + N#CCCC(=N)OCC(=O)O | hydrolysis of the C(=O)-O bond | 5.2 |
| COC(=O)COC(=N)CCC#N + O (water) → COC(=O)COC(=N)CCC(N)=O | addition of water to the C≡N bond | -17.3 |
| COC(=O)COC(C)=N + ClCl (chlorine) → CC(=N)OCC(=O)OCCl + Cl (hydrogen chloride) | chlorination of a saturated carbon | -26.6 |
| COC(=O)COC(C)=N + C (methane) → CC (ethane) + COC(=O)COC=N | exchange of groups with methane | 9.2 |
| COC(=O)COC(C)=N + [H][H] (hydrogen) → COC(=O)COC(C)N | hydrogenation of the C=N bond | -12.6 |
| COC(=O)COC(C)=N + O (water) → CC(=N)OCC(=O)O + CO (methanol) | hydrolysis of the C(=O)-O bond | 5.1 |
| COC(=O)COC(C)=N + ClCl (chlorine) → COC(=O)C(Cl)OC(C)=N + Cl (hydrogen chloride) | chlorination of a saturated carbon | -26.0 |
| COCC(=N)OC + ClCl (chlorine) → COCC(=N)OCCl + Cl (hydrogen chloride) | chlorination of a saturated carbon | -27.7 |
| COCC(=N)OC + C (methane) → COC (dimethyl ether) + COC(C)=N | exchange of groups with methane | 4.3 |
| COCC(=N)OC + ClCl (chlorine) → COC(=N)C(Cl)OC + Cl (hydrogen chloride) | chlorination of a saturated carbon | -30.6 |
| COCC(=N)OC + [H][H] (hydrogen) → COCC(N)OC | hydrogenation of the C=N bond | -12.3 |
| COCC(=N)OC + C (methane) → CCOC + COC=N | exchange of groups with methane | 7.0 |
| COCC(=N)OCC(F)F + C (methane) → CC(=N)OCC(F)F + COC (dimethyl ether) | exchange of groups with methane | 4.4 |
| COCC(=N)OCC(F)F + ClCl (chlorine) → COCC(=N)OC(Cl)C(F)F + Cl (hydrogen chloride) | chlorination of a saturated carbon | -25.9 |
| COCC(=N)OCC(F)F + [H][H] (hydrogen) → COCC(N)OCC(F)F | hydrogenation of the C=N bond | -13.0 |
| COCC(=N)OCC(F)F + ClCl (chlorine) → COCC(=N)OCC(F)(F)Cl + Cl (hydrogen chloride) | chlorination of a saturated carbon | -28.8 |
| COCC(=N)OCC(F)F + C (methane) → CC(F)F + COCC(=N)OC | exchange of groups with methane | 1.8 |
| COCC(=N)OCN + [H][H] (hydrogen) → COCC(N)OCN | hydrogenation of the C=N bond | -9.1 |
| COCC(=N)OCN + ClCl (chlorine) → COC(Cl)C(=N)OCN + Cl (hydrogen chloride) | chlorination of a saturated carbon | -30.6 |
| COCC(=N)OCN + C (methane) → CC(=N)OCN + COC (dimethyl ether) | exchange of groups with methane | 4.5 |
| COCC(=N)OCN + C (methane) → CCOC + N=COCN | exchange of groups with methane | 8.7 |
| COCC(=N)OCN + ClCl (chlorine) → N=C(COCCl)OCN + Cl (hydrogen chloride) | chlorination of a saturated carbon | -31.5 |
| COCC(=N)OCc1ccc([N+](=O)[O-])cc1 + ClCl (chlorine) → COCC(=N)OCc1ccc([N+](=O)[O-])cc1Cl + Cl (hydrogen chloride) | chlorination of the aromatic ring | -28.2 |
| COCC(=N)OCc1ccc([N+](=O)[O-])cc1 + ClCl (chlorine) → COC(Cl)C(=N)OCc1ccc([N+](=O)[O-])cc1 + Cl (hydrogen chloride) | chlorination of a saturated carbon | -30.9 |
| COCC(=N)OCc1ccc([N+](=O)[O-])cc1 + ClCl (chlorine) → N=C(COCCl)OCc1ccc([N+](=O)[O-])cc1 + Cl (hydrogen chloride) | chlorination of a saturated carbon | -31.2 |
| COCC(=N)OCc1ccc([N+](=O)[O-])cc1 + C (methane) → COCC(=N)OC + Cc1ccc([N+](=O)[O-])cc1 | exchange of groups with methane | 3.6 |
| COCC(=N)OCc1ccc([N+](=O)[O-])cc1 + O[N+](=O)[O-] (nitric acid) → COCC(=N)OCc1ccc([N+](=O)[O-])cc1[N+](=O)[O-] + O (water) | nitration of the aromatic ring with nitric acid | -25.8 |
| COCC(=N)OCc1ccc([N+](=O)[O-])cc1 + [H][H] (hydrogen) → COCC(N)OCc1ccc([N+](=O)[O-])cc1 | hydrogenation of the C=N bond | -13.3 |
| COCC(=N)OCc1ccc([N+](=O)[O-])cc1 + ClCl (chlorine) → COCC(=N)OCc1ccc([N+](=O)[O-])c(Cl)c1 + Cl (hydrogen chloride) | chlorination of the aromatic ring | -22.3 |
| COCC(=N)OCc1ccc([N+](=O)[O-])cc1 + C (methane) → CC(=N)OCc1ccc([N+](=O)[O-])cc1 + COC (dimethyl ether) | exchange of groups with methane | 4.4 |
| COCCC(=N)OCSC + C (methane) → CCC(=N)OCSC + COC (dimethyl ether) | exchange of groups with methane | 5.4 |
| COCCC(=N)OCSC + [H][H] (hydrogen) → COCCC(N)OCSC | hydrogenation of the C=N bond | -13.3 |
| COCCC(=N)OCSC + ClCl (chlorine) → COC(Cl)CC(=N)OCSC + Cl (hydrogen chloride) | chlorination of a saturated carbon | -33.8 |
| COCCC(=N)OCSC + OO (hydrogen peroxide) → COCCC(=N)OCS(C)=O + O (water) | oxidation of the sulfur atom with hydrogen peroxide | -49.3 |
| COCCC(=N)OCSC + ClCl (chlorine) → CSCOC(=N)CCOCCl + Cl (hydrogen chloride) | chlorination of a saturated carbon | -32.0 |
| COCCC(=N)OCSC + C (methane) → CCOC + CSCOC(C)=N | exchange of groups with methane | 2.3 |